Distorted molecules: calculated positions (Å) and forces (eV/Å, ±0.009); atoms in the order of the SMILES, hydrogens last

**CC(C)[C@H](C=O)CC1CCC1**

Energy above the relaxed shape: 2.252 eV

| atom | x (Å) | y (Å) | z (Å) | Fx (eV/Å) | Fy (eV/Å) | Fz (eV/Å) |
| --- | --- | --- | --- | --- | --- | --- |
| C1 | 1.223 | -2.081 | -2.350 | 0.018 | 0.008 | 0.003 |
| C2 | 0.967 | -1.797 | -0.872 | 0.000 | -0.004 | 0.042 |
| C3 | -0.044 | -2.797 | -0.321 | 0.014 | 0.002 | -0.019 |
| C4 | 0.506 | -0.344 | -0.672 | -0.038 | 0.032 | -0.050 |
| C5 | 1.563 | 0.585 | -1.206 | 0.008 | 0.029 | -0.036 |
| O6 | 1.401 | 1.417 | -2.066 | 0.009 | -0.034 | 0.029 |
| C7 | 0.259 | 0.020 | 0.797 | 0.240 | -0.101 | 0.193 |
| C8 | -0.238 | 1.439 | 0.975 | 2.133 | -1.611 | 2.029 |
| C9 | -0.771 | 1.874 | 2.357 | 1.283 | 0.495 | 2.311 |
| C10 | -1.857 | 2.695 | 1.627 | -0.877 | 0.814 | 3.394 |
| C11 | -1.608 | 1.676 | 0.674 | -1.120 | 3.877 | -10.688 |
| H12 | 1.574 | -3.103 | -2.489 | -0.003 | 0.001 | -0.001 |
| H13 | 1.969 | -1.408 | -2.774 | -0.007 | -0.006 | 0.000 |
| H14 | 0.304 | -1.957 | -2.923 | -0.008 | 0.003 | -0.004 |
| H15 | 1.909 | -1.923 | -0.325 | -0.010 | -0.001 | -0.007 |
| H16 | -1.022 | -2.640 | -0.780 | 0.002 | -0.005 | -0.001 |
| H17 | -0.158 | -2.722 | 0.758 | 0.000 | 0.001 | 0.012 |
| H18 | 0.273 | -3.815 | -0.550 | -0.007 | 0.004 | 0.000 |
| H19 | -0.406 | -0.169 | -1.252 | 0.004 | 0.003 | -0.012 |
| H20 | 2.558 | 0.464 | -0.727 | 0.002 | 0.002 | 0.002 |
| H21 | 1.182 | -0.134 | 1.368 | 0.031 | -0.035 | -0.032 |
| H22 | -0.485 | -0.661 | 1.213 | 0.023 | 0.032 | 0.006 |
| H23 | 0.509 | 2.160 | 0.630 | -0.471 | 0.110 | -0.262 |
| H24 | -1.208 | 1.023 | 2.882 | 0.022 | 0.038 | -0.029 |
| H25 | -0.092 | 2.397 | 3.028 | 0.103 | 0.015 | 0.214 |
| H26 | -1.529 | 3.718 | 1.457 | 0.068 | -0.246 | -0.511 |
| H27 | -2.858 | 2.709 | 2.054 | 0.062 | 0.116 | 0.237 |
| H28 | -1.636 | 2.289 | -0.599 | -0.188 | -1.619 | 2.701 |
| H29 | -2.277 | 0.949 | 0.376 | -1.290 | -1.919 | 0.476 |

**COC/C=C\[C@H]1C[C@H]1CC(C)=O**

Energy above the relaxed shape: 0.148 eV

| atom | x (Å) | y (Å) | z (Å) | Fx (eV/Å) | Fy (eV/Å) | Fz (eV/Å) |
| --- | --- | --- | --- | --- | --- | --- |
| C1 | 2.122 | 1.089 | 1.863 | -0.023 | 0.022 | 0.007 |
| O2 | 3.071 | 0.256 | 1.231 | 0.012 | -0.023 | -0.024 |
| C3 | 2.569 | -0.305 | 0.033 | 0.015 | -0.015 | 0.027 |
| C4 | 1.511 | -1.338 | 0.293 | -0.003 | 0.004 | -0.014 |
| C5 | 0.438 | -1.565 | -0.471 | 0.016 | 0.030 | -0.002 |
| C6 | 0.106 | -0.837 | -1.718 | -0.026 | -0.026 | 0.037 |
| C7 | -1.089 | -1.273 | -2.530 | 0.021 | 0.033 | -0.002 |
| C8 | -1.140 | 0.023 | -1.782 | -0.006 | -0.019 | -0.012 |
| C9 | -1.992 | 0.168 | -0.556 | -0.004 | -0.020 | 0.012 |
| C10 | -1.442 | 1.188 | 0.420 | 0.107 | 0.043 | 0.046 |
| C11 | -1.986 | 1.128 | 1.824 | 3.474 | 0.177 | 0.034 |
| O12 | -0.617 | 2.010 | 0.086 | -0.008 | -0.017 | -0.029 |
| H13 | 2.613 | 1.530 | 2.727 | -0.005 | -0.003 | -0.008 |
| H14 | 1.249 | 0.521 | 2.199 | 0.003 | -0.001 | -0.002 |
| H15 | 1.776 | 1.877 | 1.190 | 0.004 | -0.003 | 0.011 |
| H16 | 2.185 | 0.486 | -0.619 | -0.003 | 0.008 | -0.005 |
| H17 | 3.431 | -0.765 | -0.453 | -0.007 | 0.006 | 0.001 |
| H18 | 1.675 | -1.952 | 1.172 | -0.002 | 0.003 | 0.001 |
| H19 | -0.243 | -2.354 | -0.171 | -0.008 | -0.012 | -0.002 |
| H20 | 0.946 | -0.457 | -2.279 | 0.020 | 0.009 | -0.018 |
| H21 | -1.014 | -1.245 | -3.606 | -0.001 | -0.002 | -0.005 |
| H22 | -1.663 | -2.099 | -2.135 | -0.014 | -0.021 | 0.011 |
| H23 | -1.035 | 0.925 | -2.365 | -0.002 | 0.012 | -0.005 |
| H24 | -2.112 | -0.785 | -0.037 | 0.002 | 0.012 | -0.009 |
| H25 | -3.004 | 0.493 | -0.820 | -0.008 | 0.001 | -0.008 |
| H26 | -1.666 | 1.998 | 2.388 | 0.067 | -0.008 | -0.003 |
| H27 | -1.616 | 0.222 | 2.305 | 0.079 | 0.018 | 0.000 |
| H28 | -2.987 | 1.069 | 1.811 | -3.701 | -0.210 | -0.040 |

**C=C(C)BCc1cccs1**

Energy above the relaxed shape: 0.298 eV

| atom | x (Å) | y (Å) | z (Å) | Fx (eV/Å) | Fy (eV/Å) | Fz (eV/Å) |
| --- | --- | --- | --- | --- | --- | --- |
| C1 | 0.364 | 0.704 | 2.848 | -0.246 | -0.357 | -0.093 |
| C2 | -0.429 | 0.568 | 1.732 | 0.858 | 1.848 | 2.319 |
| C3 | -1.240 | 1.770 | 1.326 | 0.717 | -0.620 | -1.731 |
| B4 | -0.483 | -0.757 | 1.054 | -0.022 | -1.064 | -0.333 |
| C5 | -1.272 | -1.039 | -0.242 | -1.375 | -0.588 | -0.326 |
| C6 | -0.196 | -0.744 | -1.194 | 2.127 | -0.138 | -1.693 |
| C7 | 0.956 | -1.484 | -1.462 | -0.441 | 0.032 | 0.402 |
| C8 | 1.807 | -0.891 | -2.445 | 1.219 | -1.553 | 0.776 |
| C9 | 1.360 | 0.281 | -2.896 | -0.461 | 1.302 | -0.807 |
| S10 | -0.148 | 0.669 | -2.203 | -0.570 | 0.339 | 0.348 |
| H11 | 0.399 | 1.642 | 3.437 | -0.045 | -0.591 | -0.496 |
| H12 | 0.968 | -0.133 | 3.257 | -0.471 | 0.601 | -0.529 |
| H13 | -1.106 | 2.608 | 1.958 | 0.169 | 0.747 | 0.733 |
| H14 | -0.943 | 2.066 | 0.300 | -0.079 | 0.007 | 0.423 |
| H15 | -2.279 | 1.544 | 1.244 | -0.845 | -0.235 | 0.122 |
| H16 | 0.156 | -1.651 | 1.455 | 0.422 | -0.359 | 0.347 |
| H17 | -1.619 | -2.073 | -0.398 | 0.189 | 0.329 | 0.226 |
| H18 | -2.110 | -0.385 | -0.448 | -0.212 | 0.190 | 0.115 |
| H19 | 1.181 | -2.413 | -0.937 | -0.088 | 0.285 | -0.246 |
| H20 | 2.782 | -1.294 | -2.746 | -0.594 | 0.038 | 0.170 |
| H21 | 1.828 | 0.940 | -3.625 | -0.255 | -0.211 | 0.277 |

**N#Cc1ccc([C@H](O)/C=C/OC(F)(F)F)cc1**

Energy above the relaxed shape: 1.758 eV

| atom | x (Å) | y (Å) | z (Å) | Fx (eV/Å) | Fy (eV/Å) | Fz (eV/Å) |
| --- | --- | --- | --- | --- | --- | --- |
| N1 | 5.863 | -0.214 | -1.626 | 0.455 | 0.118 | 0.177 |
| C2 | 4.740 | -0.049 | -1.409 | -2.550 | -0.505 | -0.298 |
| C3 | 3.229 | 0.043 | -1.338 | 3.507 | -1.640 | 1.439 |
| C4 | 2.687 | 1.153 | -1.827 | -2.679 | 1.615 | -0.668 |
| C5 | 1.287 | 1.346 | -1.709 | 1.171 | -3.854 | 1.865 |
| C6 | 0.562 | 0.357 | -1.034 | -0.294 | -1.083 | 1.146 |
| C7 | -0.946 | 0.432 | -0.777 | 2.207 | 4.418 | 1.515 |
| O8 | -1.370 | 1.555 | -1.518 | -1.087 | 1.164 | -0.323 |
| C9 | -1.363 | 0.568 | 0.659 | 3.607 | 2.967 | -1.043 |
| C10 | -2.117 | -0.278 | 1.268 | -0.769 | -2.790 | -5.522 |
| O11 | -2.475 | -0.087 | 2.460 | -2.995 | -0.895 | 6.380 |
| C12 | -3.288 | -1.067 | 3.025 | 1.152 | -0.420 | 2.070 |
| F13 | -3.482 | -0.783 | 4.307 | 0.348 | 0.750 | -0.297 |
| F14 | -4.481 | -1.166 | 2.499 | 0.113 | -0.110 | -1.055 |
| F15 | -2.678 | -2.286 | 3.058 | -0.507 | 1.016 | -1.050 |
| C16 | 1.191 | -0.822 | -0.457 | -2.514 | 2.198 | -0.681 |
| C17 | 2.495 | -0.935 | -0.615 | 4.388 | -2.151 | 0.161 |
| H18 | 3.239 | 1.906 | -2.319 | 0.765 | 0.517 | -0.402 |
| H19 | 0.785 | 2.121 | -2.109 | -1.359 | 2.564 | -1.207 |
| H20 | -1.401 | -0.341 | -1.157 | -2.169 | -4.710 | -2.068 |
| H21 | -2.312 | 1.752 | -1.354 | 0.842 | -0.361 | 0.001 |
| H22 | -0.869 | 1.435 | 1.188 | -0.840 | -1.039 | -0.410 |
| H23 | -2.592 | -1.102 | 0.659 | 0.546 | 0.673 | 0.974 |
| H24 | 0.606 | -1.523 | 0.114 | -0.102 | -0.102 | -0.020 |
| H25 | 3.104 | -1.833 | -0.205 | -1.234 | 1.659 | -0.681 |